**Bond lengths and angles (computed, gas phase, atoms numbered as in the SMILES, hydrogens last)**

CN[C@@]1(/C=C/c2ccccc2[N+](=O)[O-])OCC[C@H]1NCO

bond: length (Å)
- C1-N2: 1.468
- N2-C3: 1.450
- C3-C4: 1.496
- C4=C5: 1.335
- C5-C6: 1.470
- C6:C7: 1.400
- C7:C8: 1.387
- C8:C9: 1.392
- C9:C10: 1.386
- C10:C11: 1.388
- C11-N12: 1.468
- N12=O13: 1.224
- N12-O14: 1.222
- C3-O15: 1.427
- O15-C16: 1.436
- C16-C17: 1.534
- C17-C18: 1.530
- C18-N19: 1.443
- N19-C20: 1.441
- C20-O21: 1.410
- C18-C3: 1.558
- C11:C6: 1.398

angle: value (degrees)
- C1-N2-C3: 114.4
- N2-C3-C4: 112.3
- N2-C3-O15: 112.7
- N2-C3-C18: 111.6
- C4-C3-O15: 107.0
- C4-C3-C18: 111.7
- O15-C3-C18: 100.9
- C3-C4-C5: 124.3
- C4-C5-C6: 122.9
- C5-C6-C7: 120.5
- C5-C6-C11: 123.4
- C7-C6-C11: 116.0
- C6-C7-C8: 121.8
- C7-C8-C9: 120.4

CN[C@@]1(/C=C\c2ccccc2[N+](=O)[O-])OCC[C@@H]1NCO

bond: length (Å)
- C1-N2: 1.460
- N2-C3: 1.437
- C3-C4: 1.506
- C4=C5: 1.335
- C5-C6: 1.483
- C6:C7: 1.400
- C7:C8: 1.389
- C8:C9: 1.389
- C9:C10: 1.387
- C10:C11: 1.387
- C11-N12: 1.468
- N12=O13: 1.220
- N12-O14: 1.224
- C3-O15: 1.437
- O15-C16: 1.430
- C16-C17: 1.525
- C17-C18: 1.518
- C18-N19: 1.452
- N19-C20: 1.428
- C20-O21: 1.435
- C18-C3: 1.544
- C11:C6: 1.397

angle: value (degrees)
- C1-N2-C3: 116.1
- N2-C3-C4: 106.8
- N2-C3-O15: 110.8
- N2-C3-C18: 113.8
- C4-C3-O15: 111.6
- C4-C3-C18: 111.6
- O15-C3-C18: 102.4
- C3-C4-C5: 128.7
- C4-C5-C6: 130.5
- C5-C6-C7: 116.2
- C5-C6-C11: 127.8
- C7-C6-C11: 116.0
- C6-C7-C8: 122.2
- C7-C8-C9: 120.0

CN[C@@]1(/C=N/O)C[C@H]2CC[C@@H](Cl)C[C@H]2N1

bond: length (Å)
- C1-N2: 1.458
- N2-C3: 1.462
- C3-C4: 1.512
- C4=N5: 1.270
- N5-O6: 1.402
- C3-C7: 1.551
- C7-C8: 1.528
- C8-C9: 1.525
- C9-C10: 1.528
- C10-C11: 1.517
- C11-Cl12: 1.797
- C11-C13: 1.515
- C13-C14: 1.530
- C14-N15: 1.466
- N15-C3: 1.464
- C14-C8: 1.535

angle: value (degrees)
- C1-N2-C3: 114.2
- N2-C3-C4: 111.1
- N2-C3-C7: 108.5
- N2-C3-N15: 109.7
- C4-C3-C7: 109.7
- C4-C3-N15: 110.9
- C7-C3-N15: 106.8
- C3-C4-N5: 121.5
- C4-N5-O6: 111.1
- C3-C7-C8: 104.0
- C7-C8-C9: 115.9
- C7-C8-C14: 101.6
- C9-C8-C14: 114.5
- C8-C9-C10: 112.9

CN[C@@]1(/C=N\O)C[C@@H]2CC[C@@H](Cl)C[C@@H]2N1

bond: length (Å)
- C1-N2: 1.458
- N2-C3: 1.459
- C3-C4: 1.515
- C4=N5: 1.275
- N5-O6: 1.407
- C3-C7: 1.561
- C7-C8: 1.534
- C8-C9: 1.529
- C9-C10: 1.525
- C10-C11: 1.516
- C11-Cl12: 1.795
- C11-C13: 1.518
- C13-C14: 1.521
- C14-N15: 1.468
- N15-C3: 1.468
- C14-C8: 1.538

angle: value (degrees)
- C1-N2-C3: 114.6
- N2-C3-C4: 113.4
- N2-C3-C7: 107.8
- N2-C3-N15: 107.3
- C4-C3-C7: 113.1
- C4-C3-N15: 108.1
- C7-C3-N15: 106.8
- C3-C4-N5: 127.5
- C4-N5-O6: 111.4
- C3-C7-C8: 104.7
- C7-C8-C9: 111.3
- C7-C8-C14: 102.4
- C9-C8-C14: 111.4
- C8-C9-C10: 112.5

CN[C@@]1(/C=N\O)C[C@@H]2CC[C@@H](Cl)C[C@H]2N1

bond: length (Å)
- C1-N2: 1.459
- N2-C3: 1.462
- C3-C4: 1.513
- C4=N5: 1.276
- N5-O6: 1.409
- C3-C7: 1.548
- C7-C8: 1.522
- C8-C9: 1.516
- C9-C10: 1.534
- C10-C11: 1.524
- C11-Cl12: 1.796
- C11-C13: 1.523
- C13-C14: 1.517
- C14-N15: 1.459
- N15-C3: 1.485
- C14-C8: 1.517

angle: value (degrees)
- C1-N2-C3: 113.6
- N2-C3-C4: 105.7
- N2-C3-C7: 108.5
- N2-C3-N15: 112.6
- C4-C3-C7: 111.8
- C4-C3-N15: 113.7
- C7-C3-N15: 104.7
- C3-C4-N5: 129.9
- C4-N5-O6: 112.4
- C3-C7-C8: 102.4
- C7-C8-C9: 119.9
- C7-C8-C14: 100.8
- C9-C8-C14: 110.4
- C8-C9-C10: 108.9

CN[C@@]1(/C=N/O)CCC[C@H](C(C)=O)O1

bond: length (Å)
- C1-N2: 1.459
- N2-C3: 1.444
- C3-C4: 1.511
- C4=N5: 1.270
- N5-O6: 1.399
- C3-C7: 1.529
- C7-C8: 1.524
- C8-C9: 1.523
- C9-C10: 1.516
- C10-C11: 1.520
- C11-C12: 1.502
- C11=O13: 1.211
- C10-O14: 1.426
- O14-C3: 1.429

angle: value (degrees)
- C1-N2-C3: 116.5
- N2-C3-C4: 114.3
- N2-C3-C7: 112.1
- N2-C3-O14: 108.3
- C4-C3-C7: 109.6
- C4-C3-O14: 102.5
- C7-C3-O14: 109.6
- C3-C4-N5: 119.7
- C4-N5-O6: 110.9
- C3-C7-C8: 111.1
- C7-C8-C9: 109.7
- C8-C9-C10: 109.4
- C9-C10-C11: 112.9
- C9-C10-O14: 111.4